Calculated enthalpies of isomers (gas phase, 298.15 K)

C15H17N3O5 (±0.04 eV):

| isomer | ΔH relative to the lowest isomer listed (eV) |
| --- | --- |
| COC(=O)c1ccc(OC[C@H](OC)c2nc(C(C)=O)n[nH]2)cc1 | 2.642 |
| CNc1cc(C(=O)O)cc(C(=O)Cc2coc(N(C)C)n2)c1O | 1.450 |
| CC(=O)Nc1cccc(C(N)=O)c1C(=O)N[C@H]1CC[C@H]1C(=O)O | 0.000 |

C10H14FNOS (±0.01 eV):

| isomer | ΔH relative to the lowest isomer listed (eV) |
| --- | --- |
| C#CCN[C@H]1C[C@@H](F)C[C@@H](C(C)=O)S1 | 0.118 |
| C#CCN[C@H]1C[C@H](F)C[C@H](C(C)=O)S1 | 0.083 |
| C#CCN[C@H]1C[C@@H](F)C[C@H](C(C)=O)S1 | 0.017 |
| C#CCN[C@H]1C[C@H](F)C[C@@H](C(C)=O)S1 | 0.000 |

C8H14O (±0.008 eV):

| isomer | ΔH relative to the lowest isomer listed (eV) |
| --- | --- |
| C=C[C@H]1CCC[C@H]1OC | 0.007 |
| C=C[C@H]1CCC[C@@H]1OC | 0.000 |

C6H8F2O2 (±0.02 eV):

| isomer | ΔH relative to the lowest isomer listed (eV) |
| --- | --- |
| O[C@H](/C=C/[C@H]1CO1)C(F)F | 2.049 |
| C=CO[C@H](O)/C=C/C(F)F | 1.666 |
| O=C[C@H](CC(F)F)[C@H]1CO1 | 1.615 |
| CO/C=C/[C@H](C=O)C(F)F | 1.503 |
| O=C(/C=C/CO)CC(F)F | 0.903 |
| CC(=O)[C@H](O)/C=C/C(F)F | 0.788 |
| CC(=O)/C=C/[C@H](O)C(F)F | 0.760 |
| CC(=O)O/C=C\CC(F)F | 0.302 |
| CCC(=O)/C=C(\O)C(F)F | 0.297 |
| C=CC[C@H](C(=O)O)C(F)F | 0.135 |
| O=C(O)CC/C=C/C(F)F | 0.027 |
| CC(=O)/C=C(\O)CC(F)F | 0.000 |

C9H9NO2 (±0.01 eV):

| isomer | ΔH relative to the lowest isomer listed (eV) |
| --- | --- |
| O=[N+]([O-])/C=C\Cc1ccccc1 | 0.118 |
| O=[N+]([O-])/C=C/Cc1ccccc1 | 0.000 |

C5H10ClNO (±0.016 eV):

| isomer | ΔH relative to the lowest isomer listed (eV) |
| --- | --- |
| CC(=O)NC[C@H](C)Cl | 0.227 |
| CC(C)(CCl)C(N)=O | 0.146 |
| C[C@H](CCCl)C(N)=O | 0.143 |
| C[C@H](Cl)CCC(N)=O | 0.056 |
| CC(C)(Cl)CC(N)=O | 0.000 |